Electron affinities of radicals, calculated (gas phase, 298.15 K, ±0.02 eV):

| radical | anion | electron affinity (eV) |
| --- | --- | --- |
| [CH2]C(=O)c1ccc(S)s1 | [CH2-]C(=O)c1ccc(S)s1 | 2.326 |
| CC(=O)c1ccc([S])s1 | CC(=O)c1ccc([S-])s1 | 2.814 |
| CC(C)(C)c1ccc([NH])s1 | CC(C)(C)c1ccc([NH-])s1 | 1.414 |
| [CH2]S(=O)(=O)c1ccc(C(C)(C)C)s1 | [CH2-]S(=O)(=O)c1ccc(C(C)(C)C)s1 | 2.387 |